Tautomeric equilibria (computed, isolated molecules, 298.15 K, machine-learned potential, ±0.02 eV)

tautomer A,tautomer B,ΔH (A to B) (eV),ΔG (A to B) (eV)
CC(=O)OC=C(O)OCC1CC1,CC(=O)OCC(=O)OCC1CC1,-1.222,-1.185
C=C(O)OCC(=O)OCC1CC1,CC(=O)OCC(=O)OCC1CC1,-1.150,-1.194
C=C(O)OC=C(O)OCC1CC1,CC(=O)OCC(=O)OCC1CC1,-2.395,-2.394
CCC#CC=C(C)O,CCC#CCC(C)=O,-0.117,-0.146
C=C(O)CC#CCC,CCC#CCC(C)=O,-0.489,-0.515
COP(=O)(OC)OCC=C(C)O,COP(=O)(OC)OCCC(C)=O,-0.263,-0.303
C=C(O)CCOP(=O)(OC)OC,COP(=O)(OC)OCCC(C)=O,-0.410,-0.457
CC(=O)OC=C(O)CC(O)[SiH3],CC(=O)OCC(=O)CC(O)[SiH3],-0.461,-0.395
C=C(O)OCC(O)=CC(O)[SiH3],CC(=O)OCC(=O)CC(O)[SiH3],-1.605,-1.580
CC(=O)OCC(O)=CC(O)[SiH3],CC(=O)OCC(=O)CC(O)[SiH3],-0.439,-0.396
C=C(O)OCC(=O)CC(O)[SiH3],CC(=O)OCC(=O)CC(O)[SiH3],-1.247,-1.220
N=C(O)CNC(O)=NCC(N)=O,NC(=O)CNC(=O)NCC(N)=O,-1.023,-1.048
NC(=O)CNC(O)=NC=C(N)O,NC(=O)CNC(=O)NCC(N)=O,-1.569,-1.501
N=C(O)CNC(=O)NC=C(N)O,NC(=O)CNC(=O)NCC(N)=O,-1.498,-1.485
N=C(O)CN=C(O)NCC(=N)O,NC(=O)CNC(=O)NCC(N)=O,-1.843,-1.867
C=C(C)CNC(O)=CBr,C=C(C)CNC(=O)CBr,-1.010,-1.034
C=C(C)CN=C(O)CBr,C=C(C)CNC(=O)CBr,-0.654,-0.677